**Bonds broken and formed, computed (isolated molecules, 298.15 K, bond dissociation enthalpies in kcal/mol, ±0.5 kcal/mol)**

CC(=O)C=C(O)CC(C)=O + ammonia (N) -> acetamide (CC(N)=O) + C=C(O)CC(C)=O
Broken: C-C in CC(=O)C=C(O)CC(C)=O 109.0, N-H in ammonia (N) 107.2
Formed: C-N in acetamide (CC(N)=O) 98.0, C-H in C=C(O)CC(C)=O 115.2
ΔH = 216.2 - 213.2 = 3.0 kcal/mol

ClC1CN(Cl)CCO1 + hydrogen chloride (Cl) -> chlorine (ClCl) + ClN1CCOCC1
Broken: Cl-C in ClC1CN(Cl)CCO1 83.4, Cl-H in hydrogen chloride (Cl) 103.0
Formed: Cl-Cl in chlorine (ClCl) 57.8, C-H in ClN1CCOCC1 97.3
ΔH = 186.4 - 155.1 = 31.3 kcal/mol